# Computed acidities of C#CCCCO (isolated molecules, 298.15 K, from a machine-learned potential, ±0.018 eV)

ion formed: atom, deprotonation enthalpy (eV)
[C-]#CCCCO: C, 16.100
C#CCCC[O-]: O, 16.108